Calculated bond lengths and angles of CC(=O)OCC[C@@H](Br)Cc1ccccc1 (isolated molecules, atoms numbered as in the SMILES, hydrogens last)

bond: length (Å)
C1-C2: 1.500
C2=O3: 1.203
C2-O4: 1.347
O4-C5: 1.438
C5-C6: 1.510
C6-C7: 1.517
C7-Br8: 1.963
C7-C9: 1.525
C9-C10: 1.507
C10:C11: 1.396
C11:C12: 1.389
C12:C13: 1.392
C13:C14: 1.390
C14:C15: 1.392
C15:C10: 1.393

angle: value (degrees)
C1-C2-O3: 125.7
C1-C2-O4: 111.0
O3-C2-O4: 123.3
C2-O4-C5: 114.9
O4-C5-C6: 107.0
C5-C6-C7: 114.4
C6-C7-Br8: 109.7
C6-C7-C9: 113.3
Br8-C7-C9: 108.5
C7-C9-C10: 111.1
C9-C10-C11: 120.0
C9-C10-C15: 121.3
C11-C10-C15: 118.6
C10-C11-C12: 120.8